Bonds broken and formed (calculated, gas phase, 298.15 K, bond dissociation enthalpies in kJ/mol, machine-learned potential, ±2 kJ/mol)

CC(=O)OC1CCN(C=O)CC1 + chloromethane (CCl) -> CC1CCN(C=O)CC1 + CC(=O)OCl; broken C-O in CC(=O)OC1CCN(C=O)CC1 378, C-Cl in chloromethane (CCl) 350; formed C-C in CC1CCN(C=O)CC1 375, O-Cl in CC(=O)OCl 197; ΔH 728 - 572 = 156 kJ/mol

COc1ccc(C(C)C#N)cc1 + hydrogen ([H][H]) -> methane (C) + COc1ccc(CC#N)cc1; broken C-C in COc1ccc(C(C)C#N)cc1 295, H-H in hydrogen ([H][H]) 435; formed C-H in methane (C) 438, C-H in COc1ccc(CC#N)cc1 340; ΔH 730 - 778 = -48 kJ/mol

C=CCOC(C#N)C=C + hydrogen chloride (Cl) -> vinyl chloride (C=CCl) + C=CCOCC#N; broken C-C in C=CCOC(C#N)C=C 374, Cl-H in hydrogen chloride (Cl) 431; formed C-Cl in vinyl chloride (C=CCl) 396, C-H in C=CCOCC#N 371; ΔH 805 - 767 = 38 kJ/mol